# Effects of one substituent, calculated (gas phase, 298.15 K, ±0.02 eV)

## Bond dissociation enthalpy

substituent: molecule | product | bond dissociation enthalpy (eV)
cyclopropyl: C#CCSCC1CC1 | C#CC[S] + [CH2]C1CC1 | 3.190
ethyl: C#CCSCCC | C#CC[S] + [CH2]CC | 3.273
aminomethyl: C#CCSCCN | C#CC[S] + [CH2]CN | 3.317
vinyl: C#CCSCC=C | C#CC[S] + [CH2]C=C | 2.705
mercapto: C#CCSCS | C#CC[S] + [CH2]S | 3.017
ethynyl: C#CCSCC#C | C#C[CH2] + C#CC[S] | 2.751
hydroxymethyl: C#CCSCCO | C#CC[S] + [CH2]CO | 3.347
methylsulfonyl: C#CCSCS(C)(=O)=O | C#CC[S] + [CH2]S(C)(=O)=O | 3.417
dimethylamino: C#CCSCN(C)C | C#CC[S] + [CH2]N(C)C | 2.981
formyl: C#CCSCC=O | C#CC[S] + [CH2]C=O | 2.964
hydroxy: C#CCSCO | C#CC[S] + [CH2]O | 3.203
H: C#CCSC | C#CC[S] + [CH3] | 3.260
methoxy: C#CCSCOC | C#CC[S] + [CH2]OC | 3.190
cyano: C#CCSCC#N | C#CC[S] + [CH2]C#N | 2.892
acetyl: C#CCSCC(C)=O | C#CC[S] + [CH2]C(C)=O | 3.027
benzyl: C#CCSCCc1ccccc1 | C#CC[S] + [CH2]Cc1ccccc1 | 3.336
acetamido: C#CCSCNC(C)=O | C#CC[S] + [CH2]NC(C)=O | 3.033
amino: C#CCSCN | C#CC[S] + [CH2]N | 3.017
nitro: C#CCSC[N+](=O)[O-] | C#CC[S] + [CH2][N+](=O)[O-] | 3.214
fluoro: C#CCSCF | C#CC[S] + [CH2]F | 3.336
methoxycarbonyl: C#CCSCC(=O)OC | C#CC[S] + [CH2]C(=O)OC | 3.057
acetoxy: C#CCSCOC(C)=O | C#CC[S] + [CH2]OC(C)=O | 3.195
trifluoromethyl: C#CCSCC(F)(F)F | C#CC[S] + [CH2]C(F)(F)F | 3.316
carboxy: C#CCSCC(=O)O | C#CC[S] + [CH2]C(=O)O | 3.044
chloro: C#CCSCCl | C#CC[S] + [CH2]Cl | 3.178
methyl: C#CCSCC | C#CC[S] + [CH2]C | 3.251
phenyl: C#CCSCc1ccccc1 | C#CC[S] + [CH2]c1ccccc1 | 2.812
carbamoyl: C#CCSCC(N)=O | C#CC[S] + [CH2]C(N)=O | 3.149
methylthio: C#CCSCSC | C#CC[S] + [CH2]SC | 3.001
4-fluorophenyl: C#CCSCc1ccc(F)cc1 | C#CC[S] + [CH2]c1ccc(F)cc1 | 2.816
tert-butyl: C#CCSCC(C)(C)C | C#CC[S] + [CH2]C(C)(C)C | 3.286
isopropyl: C#CCSCC(C)C | C#CC[S] + [CH2]C(C)C | 3.293
bromo: C#CCSCBr | C#CC[S] + [CH2]Br | 3.244

substituent: molecule | product | bond dissociation enthalpy (eV)
H: CC(C)(C)CCN | [CH2]C(C)(C)C + [CH2]N | 3.525
aminomethyl: CC(C)(C)CC(N)CN | [CH2]C(C)(C)C + N[CH]CN | 3.468
methoxymethyl: COCC(N)CC(C)(C)C | COC[CH]N + [CH2]C(C)(C)C | 3.515
trifluoromethoxy: CC(C)(C)CC(N)OC(F)(F)F | [CH2]C(C)(C)C + N[CH]OC(F)(F)F | 3.895
4-nitrophenyl: CC(C)(C)CC(N)c1ccc([N+](=O)[O-])cc1 | [CH2]C(C)(C)C + N[CH]c1ccc([N+](=O)[O-])cc1 | 2.912
cyanomethyl: CC(C)(C)CC(N)CC#N | [CH2]C(C)(C)C + N#CC[CH]N | 3.538

## Proton affinity

substituent: molecule | product | proton affinity (eV)
methylsulfonyl: CS(=O)(=O)COC(=O)CO | CS(=O)(=O)COC(=[OH+])CO | 8.449
chloro: O=C(CO)OCCl | OCC(=[OH+])OCCl | 8.354
trifluoromethyl: O=C(CO)OCC(F)(F)F | OCC(=[OH+])OCC(F)(F)F | 8.265
methoxycarbonyl: COC(=O)COC(=O)CO | COC(=O)COC(=[OH+])CO | 8.692
carboxy: O=C(O)COC(=O)CO | O=C(O)COC(=[OH+])CO | 8.580
hydroxy: O=C(CO)OCO | OCOC(=[OH+])CO | 8.538
methylthio: CSCOC(=O)CO | CSCOC(=[OH+])CO | 8.727
ethyl: CCCOC(=O)CO | CCCOC(=[OH+])CO | 8.752
tert-butyl: CC(C)(C)COC(=O)CO | CC(C)(C)COC(=[OH+])CO | 8.795
acetoxy: CC(=O)OCOC(=O)CO | CC(=O)OCOC(=[OH+])CO | 8.684
nitro: O=C(CO)OC[N+](=O)[O-] | O=[N+]([O-])COC(=[OH+])CO | 8.107
mercapto: O=C(CO)OCS | OCC(=[OH+])OCS | 8.557
cyano: N#CCOC(=O)CO | N#CCOC(=[OH+])CO | 8.173
isopropyl: CC(C)COC(=O)CO | CC(C)COC(=[OH+])CO | 8.779
ethynyl: C#CCOC(=O)CO | C#CCOC(=[OH+])CO | 8.590
benzyl: O=C(CO)OCCc1ccccc1 | OCC(=[OH+])OCCc1ccccc1 | 8.827
formyl: O=CCOC(=O)CO | O=CCOC(=[OH+])CO | 8.586
hydroxymethyl: O=C(CO)OCCO | OCCOC(=[OH+])CO | 8.794
acetyl: CC(=O)COC(=O)CO | CC(=O)COC(=[OH+])CO | 8.736
phenyl: O=C(CO)OCc1ccccc1 | OCC(=[OH+])OCc1ccccc1 | 8.528
fluoro: O=C(CO)OCF | OCC(=[OH+])OCF | 8.309
bromo: O=C(CO)OCBr | OCC(=[OH+])OCBr | 8.366